Vibrations, calculated (gas phase, harmonic):

O=C(c1c[nH]cn1)N1CCCSC1, C8H11N3OS:

Harmonic vibrations (cm^-1): 39, 45, 83, 115, 193, 217, 258, 329, 342, 390, 417, 447, 503, 554, 563, 647, 677, 680, 695, 734, 765, 813, 841, 850, 856, 893, 931, 949, 990, 995, 1061, 1074, 1095, 1133, 1157, 1194, 1215, 1248, 1262, 1298, 1310, 1336, 1345, 1357, 1382, 1401, 1456, 1466, 1474, 1479, 1483, 1499, 1533, 1589, 1687, 3034, 3036, 3039, 3057, 3095, 3110, 3150, 3180, 3267, 3300, 3677
Zero-point energy: 121.9 kcal/mol
Entropy at 298.15 K (vibrations below 60 cm^-1 counted as 60): 442.3 J/(mol K)
Rotational constants (GHz): 1.441, 0.478, 0.402

O=C(c1c[nH]nn1)c1ccccc1COCCCc1cocn1, C16H16N4O3:

Harmonic vibrations (cm^-1): 21, 37, 42, 57, 76, 86, 94, 100, 124, 147, 160, 187, 202, 216, 236, 250, 286, 310, 322, 355, 388, 419, 447, 483, 533, 588, 624, 632, 638, 667, 680, 682, 728, 731, 738, 756, 766, 793, 800, 854, 859, 865, 876, 888, 927, 932, 973, 985, 988, 1004, 1014, 1033, 1050, 1057, 1063, 1082, 1085, 1093, 1113, 1127, 1134, 1153, 1165, 1179, 1215, 1228, 1236, 1253, 1261, 1272, 1279, 1298, 1309, 1315, 1326, 1330, 1343, 1357, 1384, 1388, 1412, 1460, 1482, 1489, 1502, 1508, 1511, 1527, 1533, 1561, 1586, 1620, 1648, 1650, 1704, 2978, 2996, 3022, 3039, 3040, 3068, 3091, 3133, 3174, 3189, 3201, 3211, 3281, 3298, 3301, 3547
Zero-point energy: 193.6 kcal/mol
Entropy at 298.15 K (vibrations below 60 cm^-1 counted as 60): 607.5 J/(mol K)
Rotational constants (GHz): 0.657, 0.137, 0.126